Geometry and vibrations (computed, gas phase, Å, at the energy minimum):

NN[C@H]1C[C@@H](/N=C/c2nn[nH]n2)[C@@H](B(O)O)C1, C7H14BN7O2:

Vibrational wavenumbers, cm⁻¹: 31, 34, 49, 66, 98, 105, 122, 178, 193, 215, 253, 281, 301, 340, 360, 393, 399, 442, 483, 508, 516, 596, 600, 607, 674, 714, 734, 766, 786, 802, 824, 826, 861, 886, 944, 964, 979, 983, 1009, 1026, 1035, 1036, 1064, 1068, 1112, 1118, 1121, 1133, 1161, 1178, 1205, 1208, 1228, 1250, 1261, 1293, 1318, 1321, 1327, 1338, 1343, 1374, 1392, 1397, 1413, 1433, 1485, 1491, 1495, 1512, 1530, 1672, 1720, 2965, 2992, 3032, 3045, 3062, 3071, 3101, 3126, 3458, 3480, 3580, 3654, 3659, 3854
Zero-point energy: 157.3 kcal/mol
Entropy at 298.15 K (vibrations below 60 cm^-1 counted as 60): 530.0 J/(mol K)
Rotational constants (GHz): 0.933, 0.229, 0.220

31
NN[C@H]1C[C@@H](/N=C/c2nn[nH]n2)[C@@H](B(O)O)C1 C7H14BN7O2
H -0.4046 0.4315 -3.0462
C 2.4258 -0.8425 0.6014
N -2.5402 1.8475 -3.6833
H 1.4217 1.9530 3.1176
H 1.0864 -0.4482 -1.7600
O 1.8624 1.4371 2.4389
B 0.9800 1.1331 1.4314
C -0.9666 0.7603 -2.1689
C 1.3424 -1.8666 0.9361
H -0.8674 -1.8796 3.2522
N -0.2387 -2.3809 2.6413
O -0.2856 1.6149 1.5180
N -0.6152 0.4919 -0.9809
H -0.8055 1.3531 0.7431
H 2.2118 1.0998 -0.3708
H 3.0358 -1.2125 -0.2258
C -2.1669 1.5457 -2.4440
N 0.7785 -1.4739 2.2248
H 0.1535 -3.1593 3.1599
N -3.0159 2.0496 -1.5121
H -4.1969 2.9440 -4.1834
H 3.0853 -0.6315 1.4429
C 0.2783 -1.6595 -0.1504
C 1.5955 0.3754 0.1704
H 1.5223 -1.4138 2.9112
H -0.7111 -1.6628 0.3023
N -3.9445 2.6825 -2.1727
C 0.5941 -0.2886 -0.7913
N -3.6354 2.5447 -3.4508
H 0.3032 -2.4481 -0.9012
H 1.7175 -2.8966 0.9503

NN[C@H]1C[C@@H](/N=C\c2nn[nH]n2)[C@H](B(O)O)C1, C7H14BN7O2:

Vibrational wavenumbers, cm⁻¹: 24, 33, 52, 63, 87, 100, 112, 135, 174, 224, 235, 274, 292, 315, 332, 380, 422, 473, 508, 521, 569, 579, 606, 615, 649, 677, 696, 737, 762, 788, 805, 851, 882, 908, 943, 945, 970, 999, 1029, 1038, 1042, 1055, 1059, 1079, 1095, 1120, 1123, 1146, 1167, 1193, 1202, 1224, 1250, 1268, 1272, 1291, 1306, 1308, 1324, 1332, 1347, 1390, 1398, 1420, 1423, 1434, 1467, 1484, 1490, 1508, 1530, 1681, 1698, 2944, 3001, 3020, 3048, 3056, 3104, 3119, 3140, 3416, 3521, 3562, 3650, 3767, 3845
Zero-point energy: 157.4 kcal/mol
Entropy at 298.15 K (vibrations below 60 cm^-1 counted as 60): 537.2 J/(mol K)
Rotational constants (GHz): 0.549, 0.309, 0.224

31
NN[C@H]1C[C@@H](/N=C\c2nn[nH]n2)[C@H](B(O)O)C1 C7H14BN7O2
C -0.7959 0.2400 0.7596
C -0.8446 -1.9885 -0.2765
H 0.7661 -1.8153 1.1246
H -2.5502 -0.6170 -0.2109
H -0.6826 4.0552 -2.4389
H 2.8641 2.1964 0.7662
C -1.7274 -0.9475 0.4400
N 0.0830 3.7995 -1.8376
N 1.6677 0.5788 0.5690
H -3.7008 -0.1141 1.6658
N 1.8813 3.9707 -0.7900
C 1.3053 2.7579 -0.5731
H 0.3692 0.2519 -1.0561
O 3.0507 -1.7356 -0.6003
H -1.0010 -1.9379 -1.3548
O 1.5505 -3.1925 -1.6653
N -3.1962 -0.6863 2.3398
N -2.2556 -1.5249 1.6723
C 0.4952 -0.0565 -0.0127
N 0.1549 2.6302 -1.2317
C 1.9713 1.7857 0.3038
H 3.0718 -1.0144 0.0389
H -0.5626 0.2269 1.8265
H 2.3652 -3.4700 -2.0908
B 1.7764 -2.1969 -0.7630
N 1.0910 4.6188 -1.5975
H -1.0855 -3.0035 0.0380
H -2.7508 -2.3781 1.4492
C 0.5868 -1.5857 0.0664
H -2.6774 -0.0562 2.9356
H -1.2197 1.2087 0.5035

NN[C@H]1C[C@H](NC(=O)c2cnc3ccncc3n2)SC[C@H]1O, C13H16N6O2S:

Vibrational wavenumbers, cm⁻¹: 19, 29, 31, 70, 80, 95, 116, 132, 181, 189, 209, 234, 251, 263, 297, 317, 332, 348, 367, 390, 401, 411, 435, 459, 489, 503, 520, 542, 550, 554, 616, 638, 642, 664, 702, 744, 778, 781, 785, 798, 817, 825, 852, 855, 907, 934, 943, 953, 981, 986, 1000, 1002, 1019, 1036, 1047, 1093, 1106, 1114, 1142, 1160, 1175, 1188, 1190, 1234, 1238, 1246, 1260, 1296, 1300, 1305, 1311, 1330, 1343, 1363, 1366, 1391, 1399, 1404, 1414, 1433, 1450, 1462, 1466, 1474, 1514, 1523, 1558, 1598, 1617, 1644, 1682, 1723, 3022, 3042, 3052, 3074, 3076, 3138, 3144, 3172, 3194, 3206, 3217, 3444, 3492, 3575, 3594, 3697
Zero-point energy: 189.8 kcal/mol
Entropy at 298.15 K (vibrations below 60 cm^-1 counted as 60): 590.9 J/(mol K)
Rotational constants (GHz): 0.747, 0.105, 0.096

38
NN[C@H]1C[C@H](NC(=O)c2cnc3ccncc3n2)SC[C@H]1O C13H16N6O2S
H 0.7105 -0.6361 4.2445
H 4.4547 -0.8425 2.2749
C -2.9377 -0.0304 -3.9314
C 1.2104 0.0821 0.8751
N 1.3194 1.2702 3.9644
C 3.4906 -0.3407 2.2170
C -0.5461 0.7926 -0.6165
N -3.1488 1.1486 -3.2763
H 0.2038 -1.3600 2.0700
H 2.0330 3.0401 3.4337
C 2.6500 -0.7348 3.4251
H -2.5005 2.2928 -1.6921
H -0.4598 0.2693 2.1975
H 2.5195 -1.8191 3.3983
N 0.3724 -0.1295 -0.2833
C -1.9476 -0.9394 -3.5120
C -3.4609 -1.5685 -5.6834
C 0.4710 -0.3040 2.1548
H 0.4034 -0.9834 -0.8190
H -1.0180 -2.8415 -3.9209
C -1.7813 -2.1430 -4.2421
O -0.7233 1.8406 -0.0077
C 1.2501 -0.1037 3.4572
S 2.7332 -0.8742 0.6639
H 1.4791 1.1329 0.8925
H 3.6505 0.7353 2.1889
C -3.7120 -0.3757 -5.0569
H -4.0349 -1.8651 -6.5502
H 0.4366 1.4943 4.4068
N -1.1596 -0.6879 -2.4339
O 3.3343 -0.4173 4.6172
N -2.5046 -2.4549 -5.2898
C -1.3763 0.4495 -1.8205
H -4.4803 0.3008 -5.4006
H 2.9930 0.4509 4.8740
N 1.6416 2.2375 2.9614
C -2.3749 1.3721 -2.2445
H 0.8095 2.5419 2.4638

NN[C@H]1C[C@@H](NC(=O)c2cnc3ccncc3n2)SC[C@H]1O, C13H16N6O2S:

Vibrational wavenumbers, cm⁻¹: 21, 29, 43, 52, 91, 98, 118, 148, 180, 184, 223, 250, 257, 270, 296, 323, 330, 349, 363, 386, 394, 410, 436, 444, 491, 494, 505, 519, 539, 616, 620, 641, 660, 698, 727, 765, 778, 794, 799, 816, 825, 850, 854, 862, 872, 919, 948, 967, 980, 985, 994, 998, 1008, 1046, 1068, 1074, 1089, 1104, 1142, 1153, 1177, 1192, 1199, 1234, 1241, 1250, 1253, 1279, 1304, 1310, 1312, 1324, 1340, 1362, 1377, 1384, 1391, 1400, 1416, 1428, 1431, 1463, 1467, 1474, 1524, 1535, 1573, 1599, 1618, 1644, 1664, 1729, 3016, 3042, 3054, 3056, 3099, 3105, 3125, 3164, 3193, 3208, 3216, 3384, 3450, 3506, 3565, 3841
Zero-point energy: 189.9 kcal/mol
Entropy at 298.15 K (vibrations below 60 cm^-1 counted as 60): 587.7 J/(mol K)
Rotational constants (GHz): 0.492, 0.148, 0.124

38
NN[C@H]1C[C@@H](NC(=O)c2cnc3ccncc3n2)SC[C@H]1O C13H16N6O2S
H 1.9490 -1.2102 -1.0685
H 2.4738 0.8032 -0.1320
C -3.4741 2.1540 -1.3492
H 0.7692 -1.5377 2.8752
C 3.2786 -1.9010 0.5026
H 2.9888 -2.5632 -1.5227
N 2.4059 0.1133 1.7683
C -2.2711 -0.0352 -0.3985
H 1.5749 -3.0638 2.5143
H -5.0554 3.3981 -2.1234
C -1.6904 -1.3187 0.1299
H 3.2494 -1.5130 2.5787
H 3.7096 -2.8667 0.7860
C -3.1993 4.4592 -1.9184
H -0.3259 3.3359 -0.8403
H 0.1367 -0.3920 0.3602
S 1.0963 -3.3421 -0.3702
H -4.2118 -0.9464 -0.6827
C 2.5661 -1.3395 1.7440
N -1.5116 1.0278 -0.4937
N 1.7807 0.6375 0.5915
N -0.4026 -1.2442 0.5102
C 0.2897 -2.4134 0.9779
C -1.3733 3.3427 -1.1190
H 4.8963 -1.3638 -0.4541
C 1.2815 -2.1011 2.0940
H -3.5829 5.4020 -2.2820
N -4.2482 1.0333 -1.2475
O 4.3164 -0.9678 0.1996
H 3.3344 0.5088 1.8492
C -2.1168 2.1453 -0.9791
N -1.8832 4.4635 -1.5691
H -0.4654 -3.1030 1.3508
C -3.6457 -0.0308 -0.7816
O -2.3865 -2.3217 0.2028
C -4.0159 3.3613 -1.8327
C 2.3932 -2.1374 -0.7137
H 1.3696 1.5263 0.8432

NN[C@H]1CC(NO)(NO)[C@H]2NCC[C@@H]21, C7H17N5O2:

Vibrational wavenumbers, cm⁻¹: 46, 97, 103, 124, 138, 165, 184, 209, 258, 269, 290, 309, 327, 363, 383, 389, 420, 489, 517, 589, 614, 630, 669, 699, 811, 824, 838, 865, 894, 913, 926, 931, 954, 971, 983, 1000, 1012, 1043, 1056, 1081, 1097, 1107, 1154, 1172, 1178, 1204, 1212, 1244, 1253, 1268, 1285, 1302, 1312, 1313, 1329, 1346, 1354, 1360, 1375, 1388, 1422, 1438, 1446, 1474, 1504, 1506, 1509, 1528, 1564, 1672, 2979, 3018, 3043, 3051, 3054, 3067, 3095, 3124, 3126, 3443, 3453, 3460, 3493, 3542, 3582, 3636, 3843
Zero-point energy: 171.1 kcal/mol
Entropy at 298.15 K (vibrations below 60 cm^-1 counted as 60): 481.5 J/(mol K)
Rotational constants (GHz): 0.792, 0.640, 0.414

31
NN[C@H]1CC(NO)(NO)[C@H]2NCC[C@@H]21 C7H17N5O2
N 0.1949 -0.2125 3.7299
H 2.7111 1.8682 0.1919
H -0.9140 -1.8608 1.2441
N 0.5700 0.5926 2.6088
H 0.9852 -1.2082 -0.9363
H 0.2614 1.5002 0.1667
H -0.0771 1.3672 2.4934
N -1.4629 -1.8192 -1.1964
C 0.4226 -0.2650 -0.9559
C -0.8397 -0.8050 0.9952
O -2.7911 -2.0907 -0.6956
C -1.0078 -0.6056 -0.5311
H 1.2665 -1.0143 1.5460
C 0.5496 -0.2054 1.3983
N 0.7309 0.5320 -2.1443
H 2.9734 0.1690 -0.2233
H 1.7613 2.3701 -1.9351
C 2.2810 1.0078 -0.3151
H -1.6436 -0.2845 1.5215
C 1.9668 1.3091 -1.7990
H -1.6505 -1.5471 -2.1595
C 0.9038 0.6122 0.1752
H 2.7925 1.0426 -2.4578
H -1.2165 1.0800 -2.4350
H -2.7148 -2.9966 -0.3910
N -1.8698 0.5562 -0.7506
H 0.9119 -0.0616 -2.9416
H 0.5855 0.2167 4.5560
H -2.7992 0.3009 -0.4299
O -2.0684 0.6952 -2.1728
H -0.8131 -0.2435 3.8435

NN[C@H]1CC(NO)(NO)[C@@H]2NCC[C@@H]12, C7H17N5O2:

Vibrational wavenumbers, cm⁻¹: 44, 109, 138, 140, 162, 182, 200, 204, 241, 292, 304, 330, 349, 359, 376, 417, 454, 515, 568, 588, 615, 640, 660, 724, 791, 826, 844, 856, 903, 910, 928, 940, 949, 960, 991, 1007, 1009, 1025, 1026, 1080, 1087, 1116, 1146, 1155, 1174, 1183, 1213, 1228, 1244, 1252, 1297, 1302, 1306, 1319, 1326, 1348, 1364, 1371, 1385, 1396, 1411, 1422, 1436, 1480, 1506, 1508, 1530, 1545, 1565, 1681, 2945, 3036, 3046, 3052, 3059, 3075, 3091, 3110, 3113, 3457, 3490, 3502, 3507, 3547, 3565, 3617, 3769
Zero-point energy: 171.5 kcal/mol
Entropy at 298.15 K (vibrations below 60 cm^-1 counted as 60): 471.1 J/(mol K)
Rotational constants (GHz): 1.029, 0.568, 0.456

31
NN[C@H]1CC(NO)(NO)[C@@H]2NCC[C@@H]12 C7H17N5O2
N 0.1762 0.8285 -2.2755
C 0.9323 0.2361 -1.1779
C 1.3216 1.3809 -0.2067
C -2.1536 -1.4499 0.1435
N 1.0239 0.9271 2.2071
O -0.1560 -0.2054 -3.2318
H 2.7424 -0.6193 -0.8650
C -0.0045 -0.6051 -0.3144
C 0.3322 1.3583 0.9957
H -0.8692 -0.6605 -2.7532
O 1.7860 -1.7871 -2.0579
H 1.3092 -0.0406 2.1230
H 1.3988 -1.6253 -2.9259
H -1.2169 -0.9709 2.0569
N -1.0597 -1.4397 -0.8777
H -0.7138 -2.3738 -1.0473
N 2.1328 -0.4456 -1.6564
H -0.0416 2.3604 1.2040
H 0.6369 -1.1791 0.3723
H -0.7564 0.8925 3.1743
N 0.2286 1.0098 3.3895
H 2.3412 1.2543 0.1596
H -1.3456 1.0042 -0.2649
H -2.5987 0.0673 1.6657
H 1.2825 2.3367 -0.7276
C -0.7723 0.4331 0.4713
H 0.8242 1.4010 -2.8079
H 0.3485 1.9409 3.7641
H -2.3123 -2.4515 0.5419
C -1.7356 -0.4498 1.2492
H -3.0812 -1.1273 -0.3279